Conformers (computed, isolated molecules, atoms numbered as in the SMILES, hydrogens last, machine-learned potential, ±0.004 eV)

C1CC[C@@H]2NCN(CCCc3nnns3)C[C@@H]2C1

conformer  shape                                                                                                                                                                              relative energy (eV)
1          C6-N7-C8-C9 -170°; N7-C8-C9-C10 43°; C8-C9-C10-C11 55°; C9-C10-C11-N12 96°; N5 on C4 axial; C16 on C17 equatorial; C3 on C4 equatorial; C8 on N7 equatorial; C18 on C17 axial      0.000
2          C6-N7-C8-C9 -162°; N7-C8-C9-C10 -179°; C8-C9-C10-C11 -65°; C9-C10-C11-N12 -37°; N5 on C4 axial; C16 on C17 equatorial; C3 on C4 equatorial; C8 on N7 equatorial; C18 on C17 axial  0.184
3          C6-N7-C8-C9 -73°; N7-C8-C9-C10 -179°; C8-C9-C10-C11 66°; C9-C10-C11-N12 63°; N5 on C4 axial; C16 on C17 equatorial; C3 on C4 equatorial; C8 on N7 equatorial; C18 on C17 axial     0.185
4          C6-N7-C8-C9 64°; N7-C8-C9-C10 180°; C8-C9-C10-C11 180°; C9-C10-C11-N12 81°; N5 on C4 axial; C16 on C17 equatorial; C3 on C4 equatorial; C8 on N7 equatorial; C18 on C17 axial      0.225

C1CC[C@@H]2NCN(CCCc3nnns3)C[C@H]2C1

conformer  shape                                                                                                                                                                                      relative energy (eV)
1          C6-N7-C8-C9 -77°; N7-C8-C9-C10 -61°; C8-C9-C10-C11 68°; C9-C10-C11-N12 53°; N5 on C4 equatorial; C16 on C17 equatorial; C3 on C4 equatorial; C8 on N7 equatorial; C18 on C17 equatorial    0.000
2          C6-N7-C8-C9 169°; N7-C8-C9-C10 -44°; C8-C9-C10-C11 -56°; C9-C10-C11-N12 -95°; N5 on C4 equatorial; C16 on C17 equatorial; C3 on C4 equatorial; C8 on N7 axial; C18 on C17 equatorial       0.091
3          C6-N7-C8-C9 -76°; N7-C8-C9-C10 179°; C8-C9-C10-C11 63°; C9-C10-C11-N12 64°; N5 on C4 equatorial; C16 on C17 equatorial; C3 on C4 equatorial; C8 on N7 equatorial; C18 on C17 equatorial    0.161
4          C6-N7-C8-C9 -73°; N7-C8-C9-C10 -175°; C8-C9-C10-C11 180°; C9-C10-C11-N12 -3°; N5 on C4 equatorial; C16 on C17 equatorial; C3 on C4 equatorial; C8 on N7 equatorial; C18 on C17 equatorial  0.183
5          C6-N7-C8-C9 63°; N7-C8-C9-C10 -179°; C8-C9-C10-C11 -65°; C9-C10-C11-N12 -53°; N5 on C4 equatorial; C16 on C17 equatorial; C3 on C4 equatorial; C8 on N7 equatorial; C18 on C17 equatorial  0.197

COC(=O)/C=N/C(=O)Cc1ccc(N)cc1

conformer  shape                                                                                     relative energy (eV)
1          C1-O2-C3-O4 -1°; O2-C3-C5-N6 -2°; C5-N6-C7-O8 85°; N6-C7-C9-C10 71°; C7-C9-C10-C11 71°    0.000
2          C1-O2-C3-O4 1°; O2-C3-C5-N6 174°; C5-N6-C7-O8 83°; N6-C7-C9-C10 72°; C7-C9-C10-C11 -106°  0.023
3          C1-O2-C3-O4 -1°; O2-C3-C5-N6 -4°; C5-N6-C7-O8 53°; N6-C7-C9-C10 -85°; C7-C9-C10-C11 -72°  0.074
4          C1-O2-C3-O4 0°; O2-C3-C5-N6 -2°; C5-N6-C7-O8 54°; N6-C7-C9-C10 -84°; C7-C9-C10-C11 -82°   0.077

CS[C@@H](C#N)C[N+](=O)[O-]

conformer  shape                                                 relative energy (eV)
1          C1-S2-C3-C4 -57°; S2-C3-C6-N7 58°; C3-C6-N7-O8 -128°  0.000
2          C1-S2-C3-C4 -52°; S2-C3-C6-N7 172°; C3-C6-N7-O8 151°  0.025
3          C1-S2-C3-C4 65°; S2-C3-C6-N7 69°; C3-C6-N7-O8 -134°   0.034
4          C1-S2-C3-C4 59°; S2-C3-C6-N7 173°; C3-C6-N7-O8 159°   0.042
5          C1-S2-C3-C4 152°; S2-C3-C6-N7 67°; C3-C6-N7-O8 55°    0.073

NNc1cc(C(F)(F)F)nc2ccnc(C(N)=O)c12

conformer  shape                                                                                                                              relative energy (eV)
1          H20-N1-N2-C3 -136°; N1-N2-C3-C4 8°; C4-C5-C6-F7 118°; N14-C15-C16-N17 23°; C15-C16-N17-H26 -171°; hydrogen bond N2-H···O18 1.64 Å  0.000
2          H20-N1-N2-C3 -138°; N1-N2-C3-C4 9°; C4-C5-C6-F7 51°; N14-C15-C16-N17 23°; C15-C16-N17-H26 -13°; hydrogen bond N2-H···O18 1.66 Å    0.019
3          H20-N1-N2-C3 51°; N1-N2-C3-C4 6°; C4-C5-C6-F7 121°; N14-C15-C16-N17 24°; C15-C16-N17-H26 -13°; hydrogen bond N2-H···O18 1.65 Å     0.037

OC[C@@H]1CCC[C@H](Cl)C1

conformer  shape                                                                             relative energy (eV)
1          H10-O1-C2-C3 -180°; O1-C2-C3-C4 -61°; C2 on C3 equatorial; Cl8 on C7 equatorial   0.000
2          H10-O1-C2-C3 -178°; O1-C2-C3-C4 -175°; C2 on C3 equatorial; Cl8 on C7 equatorial  0.003
3          H10-O1-C2-C3 -68°; O1-C2-C3-C4 -60°; C2 on C3 equatorial; Cl8 on C7 equatorial    0.010
4          H10-O1-C2-C3 -72°; O1-C2-C3-C4 -174°; C2 on C3 equatorial; Cl8 on C7 equatorial   0.010
5          H10-O1-C2-C3 -82°; O1-C2-C3-C4 172°; C2 on C3 axial; Cl8 on C7 axial              0.077